Calculated enthalpies of isomers (gas phase, 298.15 K)

C5H10O4S2 (±0.2 kcal/mol):

| isomer | relative enthalpy (kcal/mol) |
| --- | --- |
| C[S@](=O)CC(=O)OC[S@@](C)=O | 0.0 |
| C[S@@](=O)COC(=O)C[S@@](C)=O | 1.0 |

C15H20O2S (±0.3 kcal/mol):

| isomer | relative enthalpy (kcal/mol) |
| --- | --- |
| O[C@@H]1CCC[C@@]2(Oc3ccccc3)CSCC[C@H]12 | 0.0 |
| O[C@@H]1CCC[C@]2(Oc3ccccc3)CSCC[C@@H]12 | 1.2 |
| O[C@@H]1CCC[C@]2(Oc3ccccc3)CSCC[C@H]12 | 3.9 |
| O[C@@H]1CCC[C@@]2(Oc3ccccc3)CSCC[C@@H]12 | 5.4 |

C4H2N2O4 (±0.5 kcal/mol):

| isomer | relative enthalpy (kcal/mol) |
| --- | --- |
| O=Cc1nnc(C(=O)O)o1 | 0.0 |
| O=Cc1nc([N+](=O)[O-])co1 | 63.9 |
| N#CC(=O)CC(=O)[N+](=O)[O-] | 64.3 |
| O=Cc1coc([N+](=O)[O-])n1 | 67.5 |
| O=Cc1cc([N+](=O)[O-])no1 | 90.0 |
| O=Cc1cc([N+](=O)[O-])on1 | 90.2 |

C11H12N6O2S (±0.3 kcal/mol):

| isomer | relative enthalpy (kcal/mol) |
| --- | --- |
| CC(=O)Nc1cc(/N=C/c2nc(NO)n[nH]2)ccc1S | 0.0 |
| CC(=O)Nc1cc(/N=C\c2nc(NO)n[nH]2)ccc1S | 3.6 |

C10H8N6O3 (±0.3 kcal/mol):

| isomer | relative enthalpy (kcal/mol) |
| --- | --- |
| O/N=C(\Oc1cnnc(/C=N/O)c1)c1ccncn1 | 0.0 |
| O/N=C\c1cc(O/C(=N\O)c2ccncn2)cnn1 | 1.7 |
| O/N=C/c1cc(O/C(=N/O)c2ccncn2)cnn1 | 1.8 |
| O/N=C\c1cc(O/C(=N/O)c2ccncn2)cnn1 | 4.1 |

C11H11NO5 (±0.3 kcal/mol):

| isomer | relative enthalpy (kcal/mol) |
| --- | --- |
| CO/C(O)=C/C(=O)Cc1ccc([N+](=O)[O-])cc1 | 0.0 |
| CO/C(O)=C\C(=O)Cc1ccc([N+](=O)[O-])cc1 | 14.5 |

C11H19NO (±0.2 kcal/mol):

| isomer | relative enthalpy (kcal/mol) |
| --- | --- |
| CN(C)[C@@H]1CCO[C@@H]2[C@H]3CCC[C@]321 | 0.0 |
| CN(C)[C@@H]1CCO[C@H]2[C@@H]3CCC[C@@]321 | 3.3 |
| CN(C)[C@@H]1CCO[C@@H]2[C@@H]3CCC[C@]231 | 31.3 |

C7H12F2O3 (±0.5 kcal/mol):

| isomer | relative enthalpy (kcal/mol) |
| --- | --- |
| CC(C)COC(=O)OCC(F)F | 0.0 |
| CC(=O)CC[C@@H](O)[C@H](O)C(F)F | 8.6 |
| COC[C@@H](C)OC(=O)CC(F)F | 11.8 |
| O=C(CC(F)F)C[C@@H](O)CCO | 12.0 |
| COCCC(=O)C[C@@H](O)C(F)F | 23.0 |
| COC(CC(C)=O)(OC)C(F)F | 28.7 |